Reaction energies (calculated, gas phase, 298.15 K, ±2 kJ/mol):

reaction: type; ΔH (kJ/mol); ΔG (kJ/mol)
ClC(Br)SSCBr + Cl (hydrogen chloride) ⇌ BrCSSCBr + ClCl (chlorine): reverse of the chlorination of a saturated carbon; 103.5; 100.5
ClCSSCBr + Br (hydrogen bromide) ⇌ BrCSSCBr + Cl (hydrogen chloride): reverse of the exchange of bromine for chlorine; -9.6; -9.1
NCSSCBr + Br (hydrogen bromide) ⇌ BrCSSCBr + N (ammonia): reverse of the exchange of bromine for amino; 1.3; -0.7
2 SCBr ⇌ BrCSSCBr + [H][H] (hydrogen): reverse of the cleavage of the disulfide with hydrogen; 16.7; 33.4
C#CC (propyne) + CSSC (dimethyl disulfide) ⇌ C#CCSSC + C (methane): reverse of the exchange of groups with methane; -4.6; -0.5
C#CC(Cl)SSC + Cl (hydrogen chloride) ⇌ C#CCSSC + ClCl (chlorine): reverse of the chlorination of a saturated carbon; 105.6; 103.2
C#CCS + CS (methanethiol) ⇌ C#CCSSC + [H][H] (hydrogen): reverse of the cleavage of the disulfide with hydrogen; 16.2; 30.8
C#C (acetylene) + CCSSC ⇌ C#CCSSC + C (methane): reverse of the exchange of groups with methane; -20.4; -20.3